A distorted molecule, computed positions (Å) and forces (kcal/mol/Å, ±0.2). Atoms in the order of the SMILES, hydrogens last

COCCOCOCc1ccc(OC)cc1

Energy above the relaxed shape: 63.1 kcal/mol

Positions:
C1 -1.564 -2.026 -1.144
O2 -2.443 -1.037 -1.637
C3 -1.895 0.325 -1.820
C4 -1.899 1.038 -0.593
O5 -1.284 2.311 -0.732
C6 -1.394 3.160 0.281
O7 -0.642 2.807 1.406
C8 0.739 2.677 1.261
C9 1.103 1.354 0.858
C10 0.914 0.197 1.807
C11 1.244 -1.184 1.395
C12 1.778 -1.390 0.260
O13 1.995 -2.659 -0.225
C14 1.793 -3.775 0.616
C15 1.962 -0.405 -0.775
C16 1.608 0.939 -0.406
H17 -0.685 -2.043 -1.756
H18 -1.329 -1.677 -0.078
H19 -2.129 -2.929 -0.997
H20 -0.740 0.151 -2.197
H21 -2.446 0.731 -2.607
H22 -1.431 0.599 0.285
H23 -2.916 1.160 -0.285
H24 -0.891 4.100 -0.090
H25 -2.456 3.311 0.576
H26 1.001 3.335 0.458
H27 1.168 2.960 2.256
H28 0.631 0.352 2.758
H29 1.111 -1.829 2.157
H30 2.049 -4.651 0.052
H31 0.787 -3.734 0.910
H32 2.429 -3.638 1.506
H33 2.330 -0.640 -1.714
H34 1.700 1.709 -1.103

Forces:
C1 -7.5 55.1 60.0
O2 -16.9 31.2 -18.4
C3 98.8 -116.2 -42.2
C4 -3.8 45.1 76.7
O5 4.5 -34.0 -66.4
C6 21.2 56.8 19.5
O7 -46.1 -10.0 38.6
C8 -7.6 35.9 10.7
C9 17.5 -162.5 35.2
C10 51.6 9.0 -138.4
C11 -56.1 154.2 111.8
C12 43.6 -45.2 -173.9
O13 20.1 1.8 -20.2
C14 29.6 35.5 11.2
C15 -35.8 54.9 97.7
C16 2.4 -38.0 17.3
H17 14.0 -14.5 -4.7
H18 11.1 -17.7 -27.7
H19 0.0 -10.5 -14.3
H20 -60.2 15.9 16.1
H21 -19.9 20.0 -23.2
H22 7.4 -20.1 -8.5
H23 -24.2 9.2 5.2
H24 -23.0 -10.4 2.6
H25 17.1 -0.3 6.1
H26 19.6 22.1 -6.1
H27 -3.3 -2.2 -23.7
H28 -27.2 13.9 72.5
H29 -8.7 -58.4 44.0
H30 1.0 -6.7 -2.6
H31 -35.8 -13.5 13.6
H32 -3.2 -12.2 -4.0
H33 13.2 -11.5 -33.8
H34 6.8 23.3 -30.9